Calculated proton affinities (isolated molecules, 298.15 K, ±0.02 eV)

CCC1CC(c2ccccc2)CO1:

| ion formed | atom | proton affinity (eV) |
| --- | --- | --- |
| CCC1CC(c2ccccc2)C[OH+]1 | O | 8.829 |

CCC1COC(Br)C1:

| ion formed | atom | proton affinity (eV) |
| --- | --- | --- |
| CCC1C[OH+]C(Br)C1 | O | 8.229 |